## Tautomers (computed, isolated molecules, 298.15 K, ±2 kJ/mol)

tautomer A: tautomer B | ΔH (A to B) (kJ/mol) | ΔG (A to B) (kJ/mol) | B at equilibrium (%)
COC(O)=CC(=O)N(C)C=C(O)O: COC(=O)CC(=O)N(C)CC(=O)O | -117.9 | -122.3 | >99
COC(=O)C=C(O)N(C)CC(=O)O: COC(=O)CC(=O)N(C)CC(=O)O | -21.6 | -24.3 | >99
COC(=O)CC(=O)N(C)C=C(O)O: COC(=O)CC(=O)N(C)CC(=O)O | -83.7 | -85.7 | >99
COC(=O)C=C(O)N(C)C=C(O)O: COC(=O)CC(=O)N(C)CC(=O)O | -116.3 | -120.4 | >99
CC(C#N)CC=[N+]([O-])O: CC(C#N)CC[N+](=O)[O-] | -43.5 | -42.8 | >99
C=C(O)N=CC(F)F: CC(=O)N=CC(F)F | -55.4 | -59.2 | >99